Electron affinities of radicals (calculated, isolated molecules, 298.15 K, from a machine-learned potential, ±0.5 kcal/mol):

radical                          anion                             electron affinity (kcal/mol)
N#C[CH]C(=O)CC(F)(F)F            N#C[CH-]C(=O)CC(F)(F)F            76.2
N#CCC(=O)[CH]C(F)(F)F            N#CCC(=O)[CH-]C(F)(F)F            77.1
N#C[CH]C(=O)CC=O                 N#C[CH-]C(=O)CC=O                 75.2
N#CCC(=O)[CH]C=O                 N#CCC(=O)[CH-]C=O                 80.5
N#C[CH]C(=O)CCl                  N#C[CH-]C(=O)CCl                  74.0
N#CCC(=O)[CH]Cl                  N#CCC(=O)[CH-]Cl                  59.3
N#C[CH]C(=O)CO                   N#C[CH-]C(=O)CO                   75.3
N#CCC(=O)[CH]O                   N#CCC(=O)[CH-]O                   46.2
N#CCC(=O)C[O]                    N#CCC(=O)C[O-]                    67.9
N#C[CH]CC(=O)Br                  N#C[CH-]CC(=O)Br                  51.8
N#CC[CH]C(=O)Br                  N#CC[CH-]C(=O)Br                  73.6
N#Cc1ccc(C(=O)[CH]C=O)cc1        N#Cc1ccc(C(=O)[CH-]C=O)cc1        79.1
N#Cc1ccc([CH]C(=O)Oc2ccccc2)cc1  N#Cc1ccc([CH-]C(=O)Oc2ccccc2)cc1  65.8
N#Cc1ccc([CH]C(=O)S)cc1          N#Cc1ccc([CH-]C(=O)S)cc1          68.0
N#Cc1ccc(CC(=O)[S])cc1           N#Cc1ccc(CC(=O)[S-])cc1           77.9